Conformers (computed, gas phase, atoms numbered as in the SMILES, hydrogens last, from a machine-learned potential, ±0.4 kJ/mol):

CS[C@@H]1[C@@H](F)[C@@H](N(C)C)[C@@H]1NCC1CCCC1

conformer  shape                                                                                                 relative energy (kJ/mol)
1          C1-S2-C3-C4 -76°; C4-C6-N7-C8 -65°; C6-C10-N11-C12 -177°; C10-N11-C12-C13 -173°; N11-C12-C13-C14 63°  0.00
2          C1-S2-C3-C4 -74°; C4-C6-N7-C8 173°; C6-C10-N11-C12 166°; C10-N11-C12-C13 74°; N11-C12-C13-C14 72°     2.79
3          C1-S2-C3-C4 -76°; C4-C6-N7-C8 -63°; C6-C10-N11-C12 -174°; C10-N11-C12-C13 -86°; N11-C12-C13-C14 70°   6.09
4          C1-S2-C3-C4 -174°; C4-C6-N7-C8 -66°; C6-C10-N11-C12 79°; C10-N11-C12-C13 171°; N11-C12-C13-C14 177°   6.73

CS[C@@H]1[C@@H](F)[C@H](N(C)C)[C@@H]1NCC1CCCC1

conformer  shape                                                                                                                                  relative energy (kJ/mol)
1          C1-S2-C3-C4 35°; C4-C6-N7-C8 -179°; C6-C10-N11-C12 164°; C10-N11-C12-C13 -179°; N11-C12-C13-C14 65°                                    0.00
2          C1-S2-C3-C4 -95°; C4-C6-N7-C8 60°; C6-C10-N11-C12 156°; C10-N11-C12-C13 179°; N11-C12-C13-C14 -179°; hydrogen bond N11-H···N7 2.27 Å   0.63
3          C1-S2-C3-C4 -92°; C4-C6-N7-C8 -178°; C6-C10-N11-C12 158°; C10-N11-C12-C13 176°; N11-C12-C13-C14 -64°; hydrogen bond N11-H···N7 2.28 Å  1.25
4          C1-S2-C3-C4 -167°; C4-C6-N7-C8 -179°; C6-C10-N11-C12 164°; C10-N11-C12-C13 176°; N11-C12-C13-C14 58°                                   3.81
5          C1-S2-C3-C4 -62°; C4-C6-N7-C8 65°; C6-C10-N11-C12 179°; C10-N11-C12-C13 179°; N11-C12-C13-C14 176°                                     4.46

CS[C@@H]1[C@H](F)CC[C@@H]1B(O)O

conformer  shape                                                                          relative energy (kJ/mol)
1          C1-S2-C3-C4 -171°; C7-C8-B9-O10 100°; C8-B9-O10-H22 -177°; C8-B9-O11-H23 -10°  0.00
2          C1-S2-C3-C4 -84°; C7-C8-B9-O10 176°; C8-B9-O10-H22 177°; C8-B9-O11-H23 -179°   15.91
3          C1-S2-C3-C4 -58°; C7-C8-B9-O10 161°; C8-B9-O10-H22 177°; C8-B9-O11-H23 -179°   25.33
4          C1-S2-C3-C4 55°; C7-C8-B9-O10 -15°; C8-B9-O10-H22 -178°; C8-B9-O11-H23 175°    26.59

CS[C@@H]1[C@@H](F)CC[C@@H]1C#N

conformer  shape              relative energy (kJ/mol)
1          C1-S2-C3-C4 -157°  0.00
2          C1-S2-C3-C4 -179°  8.28
3          C1-S2-C3-C4 47°    10.97
4          C1-S2-C3-C4 79°    11.14

CS[C@@H]1[C@H](F)CC[C@H]1C#N

conformer  shape              relative energy (kJ/mol)
1          C1-S2-C3-C4 -164°  0.00
2          C1-S2-C3-C4 77°    1.41
3          C1-S2-C3-C4 -66°   4.07
4          C1-S2-C3-C4 -81°   5.70
5          C1-S2-C3-C4 -174°  9.59

CS[C@H]1[C@H](C#N)CC[C@@H]1F

conformer  shape             relative energy (kJ/mol)
1          C1-S2-C3-C4 168°  0.00
2          C1-S2-C3-C4 -65°  6.49
3          C1-S2-C3-C4 -62°  13.79